# Electron affinities of radicals, computed (gas phase, 298.15 K, from a machine-learned potential, ±0.03 eV)

radical: anion; electron affinity (eV)
CN(Cc1ccc([NH])cc1)C(=O)C[N+](=O)[O-]: CN(Cc1ccc([NH-])cc1)C(=O)C[N+](=O)[O-]; 2.132
CN(Cc1ccccc1)C(=O)[CH]Br: CN(Cc1ccccc1)C(=O)[CH-]Br; 2.052